Relaxed molecules: calculated positions (Å); atoms in no particular order

atom x y z
H1 0.067 2.562 -2.830
C2 -0.144 2.032 -0.786
H3 0.968 0.396 -3.573
C4 -0.303 -1.296 -3.933
C5 0.055 0.931 -0.047
H6 -1.562 2.693 -2.219
H7 0.558 -1.098 1.661
H8 2.218 0.064 5.860
C9 0.778 -0.115 2.065
C10 -2.546 -1.118 -3.087
H11 0.790 1.955 1.720
H12 1.312 -2.122 3.858
H13 0.089 2.999 -0.351
C14 1.290 -0.047 3.415
H15 -3.533 -1.536 -2.951
H16 -1.791 -2.829 -4.145
C17 2.035 -0.971 5.574
C18 1.510 -1.113 4.196
C19 -1.568 -1.844 -3.759
C20 -0.992 0.709 -2.763
H21 1.506 0.943 3.806
H22 -3.019 0.709 -2.068
H23 -0.169 -0.045 -0.462
C24 -0.018 -0.028 -3.437
H25 0.463 -1.852 -4.455
F26 1.165 -1.511 6.474
F27 3.201 -1.662 5.717
C28 0.567 0.976 1.305
C29 -2.257 0.149 -2.592
C30 -0.669 2.062 -2.194

Bonds of each atom but hydrogen, with their lengths:
C2: C5 1.341, H13 1.086, C30 1.503
C4: C19 1.390, C24 1.391, H25 1.081
C5: C2 1.341, H23 1.084, C28 1.446
C9: H7 1.085, C14 1.445, C28 1.346
C10: H15 1.080, C19 1.391, C29 1.391
C14: C9 1.445, C18 1.340, H21 1.086
C17: H8 1.089, C18 1.481, F26 1.363, F27 1.363
C18: H12 1.082, C14 1.340, C17 1.481
C19: C4 1.390, C10 1.391, H16 1.081
C20: C24 1.395, C29 1.394, C30 1.503
C24: H3 1.082, C4 1.391, C20 1.395
F26: C17 1.363
F27: C17 1.363
C28: C5 1.446, C9 1.346, H11 1.086
C29: C10 1.391, C20 1.394, H22 1.081
C30: H1 1.094, C2 1.503, H6 1.094, C20 1.503

Double bonds: C2=C5, C9=C28, C14=C18
Aromatic bonds: C4:C19, C4:C24, C10:C19, C10:C29, C20:C24, C20:C29

SMILES: FC(F)/C=C/C=C/C=C/Cc1ccccc1

Atoms in the order of the SMILES: F26, C17, F27, C18, C14, C9, C28, C5, C2, C30, C20, C29, C10, C19, C4, C24

atom x y z
H1 -0.248 2.521 1.203
H2 -1.658 1.614 1.812
H3 1.929 -0.154 0.541
C4 0.635 -0.623 -1.079
Cl5 -0.128 -3.121 -2.013
H6 1.315 1.252 -0.345
O7 -0.265 -0.500 1.875
H8 1.308 -0.662 -1.927
H9 -0.647 -2.055 0.047
H10 -1.334 1.741 0.061
C11 -0.059 0.398 1.090
C12 1.051 0.274 0.057
C13 -0.885 1.649 1.051
O14 -0.759 -0.571 -1.460
C15 -0.255 -1.762 -0.915

Bonds of each atom but hydrogen, with their lengths:
C4: H8 1.083, C12 1.506, O14 1.446, C15 1.455
Cl5: C15 1.752
O7: C11 1.210
C11: O7 1.210, C12 1.521, C13 1.500
C12: H3 1.090, C4 1.506, H6 1.090, C11 1.521
C13: H1 1.091, H2 1.085, H10 1.091, C11 1.500
O14: C4 1.446, C15 1.403
C15: C4 1.455, Cl5 1.752, H9 1.079, O14 1.403

Double bond: O7=C11

SMILES: CC(=O)C[C@@H]1O[C@H]1Cl

Atoms in the order of the SMILES: C13, C11, O7, C12, C4, O14, C15, Cl5

atom x y z
H1 -0.703 2.624 -2.671
C2 -0.132 -3.576 2.050
H3 -2.206 -1.292 1.164
O4 1.098 -0.458 -0.378
C5 -1.209 -1.131 0.749
N6 -0.762 -4.542 1.967
C7 -1.165 0.184 -0.006
H8 1.393 -2.322 1.369
H9 1.100 -2.252 3.122
C10 0.224 0.375 -0.598
H11 2.231 2.566 -1.466
O12 -0.126 -0.134 2.623
H13 1.678 1.867 -2.997
H14 -1.456 2.315 -1.103
H15 -1.919 0.197 -0.794
H16 -0.132 3.473 -1.229
H17 -0.985 -1.968 0.091
C18 -0.517 2.521 -1.601
C19 -0.238 -1.100 1.908
C20 1.763 1.693 -1.924
H21 2.374 0.818 -1.741
C22 0.627 -2.333 2.146
H23 -1.384 1.005 0.677
N24 0.447 1.471 -1.359

Bonds of each atom but hydrogen, with their lengths:
C2: N6 1.156, C22 1.460
O4: C10 1.227
C5: H3 1.092, C7 1.517, H17 1.088, C19 1.512
N6: C2 1.156
C7: C5 1.517, C10 1.522, H15 1.091, H23 1.090
C10: O4 1.227, C7 1.522, N24 1.353
O12: C19 1.207
C18: H1 1.091, H14 1.083, H16 1.092, N24 1.446
C19: C5 1.512, O12 1.207, C22 1.525
C20: H11 1.091, H13 1.090, H21 1.083, N24 1.449
C22: C2 1.460, H8 1.091, H9 1.088, C19 1.525
N24: C10 1.353, C18 1.446, C20 1.449

Double bonds: O4=C10, O12=C19
Triple bond: C2#N6

SMILES: CN(C)C(=O)CCC(=O)CC#N

Atoms in the order of the SMILES: C18, N24, C20, C10, O4, C7, C5, C19, O12, C22, C2, N6

atom x y z
H1 -0.103 -1.057 -2.491
H2 2.899 -0.173 -0.898
H3 2.258 1.221 -0.029
C4 2.485 0.160 0.052
C5 -2.547 0.735 0.973
H6 -1.650 0.221 -1.414
C7 -0.937 0.174 -0.593
H8 -3.276 0.911 0.177
H9 3.245 0.029 0.820
H10 1.476 -1.686 0.527
H11 -2.672 -0.282 1.349
H12 0.794 -0.267 1.327
C13 1.224 -0.631 0.398
C14 0.194 -0.532 -0.672
O15 0.553 -1.214 -1.808
O16 -1.227 0.944 0.505
H17 -2.715 1.447 1.776

Bonds of each atom but hydrogen, with their lengths:
C4: H2 1.088, H3 1.088, H9 1.088, C13 1.528
C5: H8 1.094, H11 1.091, O16 1.416, H17 1.086
C7: H6 1.088, C14 1.336, O16 1.372
C13: C4 1.528, H10 1.092, H12 1.086, C14 1.488
C14: C7 1.336, C13 1.488, O15 1.373
O15: H1 0.960, C14 1.373
O16: C5 1.416, C7 1.372

Double bond: C7=C14

SMILES: CC/C(O)=C\OC

Atoms in the order of the SMILES: C4, C13, C14, O15, C7, O16, C5

atom x y z
C1 1.362 -0.827 -0.103
O2 -2.080 0.019 -0.869
H3 -2.897 -0.479 -0.746
O4 -2.178 -0.042 1.368
O5 1.434 1.504 -2.642
C6 -1.612 0.292 0.362
H7 0.009 1.217 1.342
H8 -0.569 2.070 -0.090
H9 0.291 -1.134 1.707
H10 1.543 -2.414 1.259
C11 1.045 -1.488 1.018
C12 1.112 0.997 -1.648
H13 2.119 -1.233 -0.762
C14 -0.326 1.087 0.315
C15 0.746 0.429 -0.512

Bonds of each atom but hydrogen, with their lengths:
C1: C11 1.339, H13 1.083, C15 1.457
O2: H3 0.965, C6 1.345
O4: C6 1.202
O5: C12 1.161
C6: O2 1.345, O4 1.202, C14 1.513
C11: C1 1.339, H9 1.081, H10 1.079
C12: O5 1.161, C15 1.322
C14: C6 1.513, H7 1.088, H8 1.091, C15 1.505
C15: C1 1.457, C12 1.322, C14 1.505

Double bonds: C1=C11, O4=C6, O5=C12, C12=C15

SMILES: C=CC(=C=O)CC(=O)O

Atoms in the order of the SMILES: C11, C1, C15, C12, O5, C14, C6, O4, O2

atom x y z
H1 1.126 3.509 -3.083
H2 0.333 4.144 -1.617
H3 -1.557 -0.851 1.467
H4 -3.829 2.789 -0.608
H5 -0.201 -0.787 3.550
C6 -0.076 0.006 0.208
H7 1.009 -1.138 -1.243
C8 -0.731 -0.140 1.564
O9 -2.524 1.956 -1.991
H10 -3.970 1.027 -0.829
P11 -1.230 1.926 -1.098
H12 -1.147 0.821 1.867
C13 0.206 3.536 -2.509
O14 -1.239 2.829 0.050
O15 -0.084 2.180 -2.146
H16 1.067 0.096 2.722
H17 -0.258 -2.026 -0.402
C18 0.541 -1.291 -0.271
C19 0.913 -1.963 2.120
H20 -0.600 3.937 -3.122
H21 3.782 -4.303 -0.307
H22 4.160 -2.548 0.128
C23 2.138 -3.120 0.278
C24 0.282 -0.654 2.581
H25 0.142 -2.739 2.063
H26 1.428 -3.934 0.158
H27 0.693 0.783 0.255
C28 3.427 -3.336 0.020
O29 -1.068 0.399 -0.774
H30 1.658 -2.305 2.839
H31 2.381 -1.092 0.820
H32 -4.542 2.126 -2.103
C33 1.564 -1.818 0.741
C34 -3.796 1.977 -1.330

Bonds of each atom but hydrogen, with their lengths:
C6: C8 1.513, C18 1.514, H27 1.094, O29 1.450
C8: H3 1.094, C6 1.513, H12 1.090, C24 1.525
O9: P11 1.573, C34 1.434
P11: O9 1.573, O14 1.461, O15 1.574, O29 1.569
C13: H1 1.085, H2 1.087, O15 1.433, H20 1.089
O14: P11 1.461
O15: P11 1.574, C13 1.433
C18: C6 1.514, H7 1.090, H17 1.094, C33 1.532
C19: C24 1.525, H25 1.095, H30 1.090, C33 1.532
C23: H26 1.087, C28 1.332, C33 1.496
C24: H5 1.091, C8 1.525, H16 1.095, C19 1.525
C28: H21 1.081, H22 1.082, C23 1.332
O29: C6 1.450, P11 1.569
C33: C18 1.532, C19 1.532, C23 1.496, H31 1.096
C34: H4 1.087, O9 1.434, H10 1.088, H32 1.085

Double bonds: P11=O14, C23=C28

SMILES: C=C[C@@H]1CCC[C@H](OP(=O)(OC)OC)C1

Atoms in the order of the SMILES: C28, C23, C33, C19, C24, C8, C6, O29, P11, O14, O15, C13, O9, C34, C18

atom x y z
C1 -2.470 -1.126 0.773
H2 3.161 1.137 -1.022
O3 1.372 1.495 -0.085
C4 0.881 0.363 0.558
H5 1.014 0.426 1.636
O6 -1.159 0.603 -0.738
H7 -2.526 -1.596 -0.205
O8 -1.116 -0.752 1.061
O9 1.759 -0.361 -1.302
O10 1.681 -0.710 0.111
H11 -3.111 -0.249 0.786
H12 1.756 1.477 -2.119
C13 -0.585 0.113 0.193
H14 -2.752 -1.823 1.552
C15 2.094 1.004 -1.201

Bonds of each atom but hydrogen, with their lengths:
C1: H7 1.087, O8 1.434, H11 1.086, H14 1.083
O3: C4 1.391, C15 1.417
C4: O3 1.391, H5 1.088, O10 1.411, C13 1.531
O6: C13 1.198
O8: C1 1.434, C13 1.336
O9: O10 1.458, C15 1.409
O10: C4 1.411, O9 1.458
C13: C4 1.531, O6 1.198, O8 1.336
C15: H2 1.090, O3 1.417, O9 1.409, H12 1.087

Double bond: O6=C13

SMILES: COC(=O)[C@@H]1OCOO1

Atoms in the order of the SMILES: C1, O8, C13, O6, C4, O3, C15, O9, O10

atom x y z
H1 1.419 -2.904 3.455
H2 -2.755 -0.813 -1.738
H3 -2.635 2.787 -2.245
H4 2.723 -1.905 2.770
O5 -0.144 2.933 -1.708
H6 -2.525 0.539 -0.614
H7 0.741 3.837 1.322
C8 -0.617 -0.599 0.763
H9 2.987 -3.639 3.057
H10 0.615 -1.033 2.462
H11 -1.054 0.276 1.224
C12 0.877 3.786 0.248
H13 -0.699 -2.370 -2.110
C14 0.535 -2.822 -0.429
C15 -0.413 -2.081 -1.107
H16 0.920 4.786 -0.178
H17 -0.938 2.381 -3.965
O18 -1.184 2.547 0.229
O19 1.848 -3.247 1.454
C20 2.259 -2.892 2.759
C21 0.337 -1.338 1.465
H22 0.994 -3.693 -0.873
C23 -1.003 -0.956 -0.521
C24 0.914 -2.452 0.865
C25 -2.016 -0.156 -1.282
O26 -1.385 0.556 -2.355
Si27 -1.351 2.154 -2.581
H28 1.812 3.286 0.006
C29 -0.256 3.032 -0.374

Bonds of each atom but hydrogen, with their lengths:
O5: Si27 1.681, C29 1.342
C8: H11 1.081, C21 1.396, C23 1.387
C12: H7 1.084, H16 1.088, H28 1.088, C29 1.496
C14: C15 1.381, H22 1.080, C24 1.398
C15: H13 1.082, C14 1.381, C23 1.399
O18: C29 1.208
O19: C20 1.413, C24 1.361
C20: H1 1.091, H4 1.091, H9 1.085, O19 1.413
C21: C8 1.396, H10 1.079, C24 1.391
C23: C8 1.387, C15 1.399, C25 1.498
C24: C14 1.398, O19 1.361, C21 1.391
C25: H2 1.089, H6 1.090, C23 1.498, O26 1.434
O26: C25 1.434, Si27 1.614
Si27: H3 1.470, O5 1.681, H17 1.462, O26 1.614
C29: O5 1.342, C12 1.496, O18 1.208

Double bond: O18=C29
Aromatic bonds: C8:C21, C8:C23, C14:C15, C14:C24, C15:C23, C21:C24

SMILES: COc1ccc(CO[SiH2]OC(C)=O)cc1

Atoms in the order of the SMILES: C20, O19, C24, C21, C8, C23, C25, O26, Si27, O5, C29, C12, O18, C15, C14